Geometry, computed (isolated molecules, Å, at the energy minimum)

25
C8H11F3O2S
C 3.292 -0.983 -0.197
H -1.681 0.857 1.099
C -2.794 -0.502 -0.157
C 1.479 0.328 0.531
C 0.550 1.140 -0.364
H 2.324 0.952 0.824
F 4.000 0.051 -0.673
O 1.977 -0.778 -0.260
H -3.022 -0.162 -2.310
H 0.532 0.644 2.418
S -0.636 -1.249 1.515
H 0.250 2.045 0.168
C 0.818 -0.206 1.796
H 1.090 1.438 -1.261
F 3.727 -1.186 1.057
H -2.709 -1.548 -0.451
C -1.501 -0.043 0.504
C -2.855 0.416 -1.400
H -3.663 -0.394 0.486
C -0.681 0.342 -0.712
F 3.588 -2.050 -0.916
H -0.393 -0.575 -1.243
H 1.529 -0.811 2.355
H -3.627 1.177 -1.320
O -1.594 1.096 -1.487

Structure: FC(F)(F)O[C@@H]1CS[C@@H]2CCO[C@H]2C1

25
C8H11F3O2S
F 2.480 2.405 -3.323
C 2.311 1.655 -2.248
H -1.351 1.206 -1.170
C -1.139 0.348 0.777
H -1.227 -2.657 2.177
S 0.043 -2.001 -0.178
H 1.471 0.508 -0.282
H -2.275 -1.354 0.021
C -0.405 -0.697 2.719
H 1.287 -1.266 -2.028
C -1.441 -1.599 2.041
H 0.563 -1.188 2.804
F 2.811 2.315 -1.196
H -0.419 -0.855 -2.257
O 1.010 1.388 -2.118
C 0.657 0.524 -1.005
H -2.442 -1.399 2.423
C 0.401 -0.871 -1.536
C -0.586 1.134 -0.393
H -0.728 -0.372 3.708
H -0.361 2.146 -0.057
C -1.364 -1.150 0.583
O -0.244 0.448 1.874
H -2.109 0.784 1.052
F 3.058 0.549 -2.387

Structure: FC(F)(F)O[C@@H]1CS[C@H]2CCO[C@H]2C1

32
C11H17N3O
C 1.383 -1.609 2.751
C 0.916 -2.857 2.011
H 1.678 -0.339 1.023
H 0.216 -0.172 -1.135
N -0.559 0.209 -0.624
C -1.081 1.416 -0.959
H -0.786 -3.787 1.122
C 0.602 2.506 -4.069
C -0.959 -0.509 0.573
H -0.303 4.403 -4.284
N -0.222 3.557 -3.754
H 1.672 0.499 2.558
H -0.850 -0.262 2.703
C -0.532 2.034 -2.180
C -0.506 -2.792 1.469
H 2.439 -1.729 3.001
O -1.956 1.955 -0.291
H 0.996 -3.714 2.684
C 0.434 1.542 -3.110
C 1.182 -0.297 1.996
H 1.575 -3.050 1.162
H -1.256 -2.271 -0.357
H -1.619 3.969 -2.184
H 1.232 2.532 -4.939
H 0.943 0.594 -3.093
C -0.913 3.282 -2.614
C -0.292 0.063 1.821
H 0.847 -1.536 3.702
H -1.212 -2.529 2.267
N -0.603 -1.897 0.317
H -0.430 1.142 1.757
H -2.037 -0.353 0.677

Structure: O=C(N[C@@H]1CCCCCN1)c1cc[nH]c1

20
C5H10N2O2S
H -2.525 0.386 -0.319
H -0.587 -2.822 2.229
N -0.381 -0.747 0.191
H -0.840 -1.486 3.352
O 2.314 -0.215 -0.337
C -1.143 -0.993 1.310
C -0.421 -1.758 2.389
C -0.794 -0.013 -0.928
C 1.277 2.200 -0.655
S 1.867 0.697 -1.434
H 0.821 2.833 -1.415
H -0.097 0.719 -2.794
H 0.617 -0.933 0.240
H 0.651 -1.572 2.378
N -1.914 0.556 -1.116
O -2.307 -0.657 1.411
H 2.150 2.689 -0.230
H 0.559 1.957 0.124
H 0.492 -0.914 -2.401
C 0.260 0.072 -1.996

Structure: CC(=O)NC(=N)C[S@@](C)=O

32
C11H15BrFN3O
H -1.305 0.300 2.096
H -0.049 -2.369 -0.221
C -0.341 -1.589 1.739
C 3.085 3.843 -1.464
F 0.953 -1.071 1.790
H -1.986 -3.759 1.471
H 4.481 2.337 -1.985
H 1.795 -0.199 -0.851
N 1.809 3.939 -1.175
H -0.834 2.070 0.482
H -0.583 -1.942 2.746
C -1.316 -0.492 1.341
C -0.195 1.241 0.159
H 0.318 -3.519 1.067
H -3.042 -1.434 2.207
H 0.623 1.132 0.876
C 2.407 1.793 -1.628
Br 4.284 5.267 -1.499
C 0.369 1.513 -1.210
H -2.453 -1.924 -0.746
O -0.957 0.045 0.080
N 3.534 2.572 -1.753
H 1.425 0.042 -2.582
H -3.676 -2.749 0.210
H -3.400 -0.327 0.880
N -1.712 -3.304 0.608
C 1.410 2.621 -1.291
H -0.428 1.551 -1.953
C 1.559 0.535 -1.621
C -2.709 -1.098 1.221
C -0.375 -2.741 0.751
C -2.693 -2.282 0.256

Structure: F[C@@H]1CNCC[C@@H]1OC[C@@H]1Cc2[nH]c(Br)nc21

32
C11H15BrFN3O
N 4.150 1.682 1.091
H -3.624 -0.072 1.602
O -0.244 0.205 -0.705
C 0.735 0.647 0.225
C -2.356 0.983 0.252
H -4.646 0.268 -1.113
H 0.756 -0.021 1.094
N 5.041 -0.387 0.772
H -2.418 1.684 -0.583
H 0.514 1.654 0.582
H -1.593 -1.893 -1.430
C 2.675 -0.832 -0.728
H 2.049 -1.648 -0.369
C 3.297 0.854 0.390
C -3.592 -1.427 -0.713
H -3.505 -2.096 0.147
H -4.349 1.385 0.937
C 2.067 0.618 -0.476
C 5.165 0.880 1.302
C -3.738 0.518 0.689
F -1.779 1.670 1.321
N -4.417 -0.297 -0.304
H -2.285 -0.423 -2.103
H -4.116 -1.976 -1.494
C -1.478 -0.188 -0.144
Br 6.691 1.322 2.274
C -2.201 -1.020 -1.191
H 5.720 -1.119 0.875
C 3.792 -0.377 0.195
H 2.027 1.210 -1.391
H 2.961 -1.012 -1.762
H -1.299 -0.793 0.757

Structure: F[C@@H]1CNCC[C@H]1OC[C@@H]1Cc2[nH]c(Br)nc21